**Reaction enthalpies from bond strengths, computed (gas phase, 298.15 K, bond dissociation enthalpies in kcal/mol, from a machine-learned potential, ±0.6 kcal/mol)**

N#CCNc1cccc(C=O)c1 + O → N#CCNc1cccc(C(=O)O)c1 + [H][H]: ΔH -3.9 kcal/mol
  broken: C-H in N#CCNc1cccc(C=O)c1 91.3, O-H in O 118.6
  formed: C-O in N#CCNc1cccc(C(=O)O)c1 109.7, H-H in [H][H] 104.1